**Electron affinities of radicals (computed, isolated molecules, 298.15 K, from a machine-learned potential, ±0.02 eV)**

radical	anion	electron affinity (eV)
N#C[CH]c1cnc[nH]1	N#C[CH-]c1cnc[nH]1	1.842
FC1=CN=C[N]1	Fc1cnc[n-]1	2.706
N#CCC1=CN=C[N]1	N#CCc1cnc[n-]1	3.106
FC(F)C1=CN=C[N]1	FC(F)c1cnc[n-]1	3.272
O=CC1=CN=C[N]1	O=Cc1cnc[n-]1	3.381
N#CC1=CN=C[N]1	N#Cc1cnc[n-]1	3.592